Electron affinities of radicals (calculated, isolated molecules, 298.15 K, machine-learned potential, ±0.5 kcal/mol):

radical: anion, electron affinity (kcal/mol)
CS[CH]C(=O)OC(C)C: CS[CH-]C(=O)OC(C)C, 40.6
[CH2]C(=O)OC(C)CSC: [CH2-]C(=O)OC(C)CSC, 45.7
[C]#CCCC(=O)OC=C: [C-]#CCCC(=O)OC=C, 71.1
C#CC[CH]C(=O)OC=C: C#CC[CH-]C(=O)OC=C, 50.6
C=COC(=O)[CH]Br: C=COC(=O)[CH-]Br, 54.7